**Calculated reaction thermochemistry (gas phase, 298.15 K, ±2 kJ/mol)**

reaction: ΔH (kJ/mol), ΔG (kJ/mol)
- OC=Cc1ccco1 + hydrogen ([H][H]) ⇌ 2-(2-hydroxyethyl)furan (OCCc1ccco1): -85, -51
- CC(=O)C1CCC(O)C1 ⇌ CC(=O)C1CCC(=O)C1 + hydrogen ([H][H]): 61, 21
- OCSCC(F)(F)F + methane (C) ⇌ CC(F)(F)F + CSCO: -1, -9
- BCC(=O)O + methane (C) ⇌ BC + acetic acid (CC(=O)O): 7, -1
- SCC#CCS + methane (C) ⇌ C#CCS + CCS: 19, 12
- CCCC(C)C#N + chlorine (ClCl) ⇌ CCCC(C#N)CCl + hydrogen chloride (Cl): -112, -110